## Conformers (computed, gas phase, atoms numbered as in the SMILES, hydrogens last, ±0.4 kJ/mol)

### CC(=O)/C=C\C=C\[C@H]1CO1

| conformer | shape | relative energy (kJ/mol) |
| --- | --- | --- |
| 1 | C1-C2-C4-C5 177°; C4-C5-C6-C7 179°; C6-C7-C8-C9 149° | 0.0 |
| 2 | C1-C2-C4-C5 -178°; C4-C5-C6-C7 -177°; C6-C7-C8-C9 -62° | 5.7 |
| 3 | C1-C2-C4-C5 -179°; C4-C5-C6-C7 179°; C6-C7-C8-C9 35° | 9.8 |
| 4 | C1-C2-C4-C5 -4°; C4-C5-C6-C7 -179°; C6-C7-C8-C9 -67° | 10.2 |
| 5 | C1-C2-C4-C5 2°; C4-C5-C6-C7 -179°; C6-C7-C8-C9 36° | 20.0 |

### CC(=O)/C=C/C=C/C=O

| conformer | shape | relative energy (kJ/mol) |
| --- | --- | --- |
| 1 | C1-C2-C4-C5 0°; C4-C5-C6-C7 -180°; C6-C7-C8-O9 180° | 0.0 |
| 2 | C1-C2-C4-C5 177°; C4-C5-C6-C7 179°; C6-C7-C8-O9 179° | 1.2 |
| 3 | C1-C2-C4-C5 178°; C4-C5-C6-C7 179°; C6-C7-C8-O9 0° | 7.3 |
| 4 | C1-C2-C4-C5 176°; C4-C5-C6-C7 -25°; C6-C7-C8-O9 -179° | 12.9 |
| 5 | C1-C2-C4-C5 1°; C4-C5-C6-C7 -23°; C6-C7-C8-O9 -179° | 12.9 |